Calculated enthalpies of homolysis (gas phase, 298.15 K, ±2 kJ/mol)

NC(=O)c1cccc(C(=O)OCBr)c1:

bond	radicals formed	enthalpy of homolysis (kJ/mol)
C-H	NC(=O)c1cc[c]c(C(=O)OCBr)c1 + hydrogen atom ([H])	477.4
C-H	NC(=O)c1c[c]cc(C(=O)OCBr)c1 + hydrogen atom ([H])	474.3
C-H	NC(=O)c1[c]c(C(=O)OCBr)ccc1 + hydrogen atom ([H])	472.5
C-H	NC(=O)c1[c]ccc(C(=O)OCBr)c1 + hydrogen atom ([H])	467.5
N-H	[NH]C(=O)c1cccc(C(=O)OCBr)c1 + hydrogen atom ([H])	465.3
C-C	NC(=O)c1c[c]ccc1 + O=[C]OCBr	456.4
C-C	N[C]=O + O=C(OCBr)c1c[c]ccc1	422.3
C-H	NC(=O)c1cccc(C(=O)O[CH]Br)c1 + hydrogen atom ([H])	415.7
C-N	amino radical ([NH2]) + O=[C]c1cccc(C(=O)OCBr)c1	414.6
C-O	NC(=O)c1cccc([C]=O)c1 + [O]CBr	406.4
C-O	NC(=O)c1cccc(C([O])=O)c1 + [CH2]Br	364.8
C-Br	[CH2]OC(=O)c1cccc(C(N)=O)c1 + bromine atom ([Br])	284.8

NC(=O)c1cccc(C(=O)OCC(F)(F)F)c1:

bond	radicals formed	enthalpy of homolysis (kJ/mol)
C-F	NC(=O)c1cccc(C(=O)OC[C](F)F)c1 + fluorine atom ([F])	531.7
C-H	NC(=O)c1cc[c]c(C(=O)OCC(F)(F)F)c1 + hydrogen atom ([H])	478.2
C-H	NC(=O)c1c[c]cc(C(=O)OCC(F)(F)F)c1 + hydrogen atom ([H])	474.4
C-H	NC(=O)c1[c]ccc(C(=O)OCC(F)(F)F)c1 + hydrogen atom ([H])	468.4
C-H	NC(=O)c1[c]c(C(=O)OCC(F)(F)F)ccc1 + hydrogen atom ([H])	468.3
N-H	[NH]C(=O)c1cccc(C(=O)OCC(F)(F)F)c1 + hydrogen atom ([H])	465.1
C-C	NC(=O)c1c[c]ccc1 + O=[C]OCC(F)(F)F	458.5
C-C	N[C]=O + O=C(OCC(F)(F)F)c1c[c]ccc1	421.8
C-O	NC(=O)c1cccc([C]=O)c1 + [O]CC(F)(F)F	420.8
C-H	NC(=O)c1cccc(C(=O)O[CH]C(F)(F)F)c1 + hydrogen atom ([H])	417.7
C-N	amino radical ([NH2]) + O=[C]c1cccc(C(=O)OCC(F)(F)F)c1	414.4
C-C	[CH2]OC(=O)c1cccc(C(N)=O)c1 + F[C](F)F	403.5
C-O	NC(=O)c1cccc(C([O])=O)c1 + [CH2]C(F)(F)F	369.6

NC(=O)c1cccc(C(=O)OCF)c1:

bond	radicals formed	enthalpy of homolysis (kJ/mol)
C-F	[CH2]OC(=O)c1cccc(C(N)=O)c1 + fluorine atom ([F])	480.7
C-H	NC(=O)c1cc[c]c(C(=O)OCF)c1 + hydrogen atom ([H])	477.4
C-H	NC(=O)c1c[c]cc(C(=O)OCF)c1 + hydrogen atom ([H])	474.2
C-H	NC(=O)c1[c]c(C(=O)OCF)ccc1 + hydrogen atom ([H])	468.9
C-H	NC(=O)c1[c]ccc(C(=O)OCF)c1 + hydrogen atom ([H])	467.4
N-H	[NH]C(=O)c1cccc(C(=O)OCF)c1 + hydrogen atom ([H])	465.4
C-C	NC(=O)c1c[c]ccc1 + O=[C]OCF	451.8
C-H	NC(=O)c1cccc(C(=O)O[CH]F)c1 + hydrogen atom ([H])	424.4
C-C	N[C]=O + O=C(OCF)c1c[c]ccc1	422.2
C-N	amino radical ([NH2]) + O=[C]c1cccc(C(=O)OCF)c1	414.1
C-O	NC(=O)c1cccc([C]=O)c1 + [O]CF	398.2
C-O	NC(=O)c1cccc(C([O])=O)c1 + [CH2]F	394.4

NC(=O)c1cccc(C(=O)OCO)c1:

bond	radicals formed	enthalpy of homolysis (kJ/mol)
C-H	NC(=O)c1cc[c]c(C(=O)OCO)c1 + hydrogen atom ([H])	477.6
C-H	NC(=O)c1c[c]cc(C(=O)OCO)c1 + hydrogen atom ([H])	474.0
C-H	NC(=O)c1[c]c(C(=O)OCO)ccc1 + hydrogen atom ([H])	468.8
C-H	NC(=O)c1[c]ccc(C(=O)OCO)c1 + hydrogen atom ([H])	467.4
N-H	[NH]C(=O)c1cccc(C(=O)OCO)c1 + hydrogen atom ([H])	464.9
C-C	NC(=O)c1c[c]ccc1 + O=[C]OCO	455.8
O-H	NC(=O)c1cccc(C(=O)OC[O])c1 + hydrogen atom ([H])	450.0
C-C	N[C]=O + O=C(OCO)c1c[c]ccc1	422.0
C-O	[CH2]OC(=O)c1cccc(C(N)=O)c1 + hydroxyl radical ([OH])	421.7
C-O	NC(=O)c1cccc([C]=O)c1 + [O]CO	417.9
C-N	amino radical ([NH2]) + O=[C]c1cccc(C(=O)OCO)c1	413.7
C-H	NC(=O)c1cccc(C(=O)O[CH]O)c1 + hydrogen atom ([H])	410.2
C-O	NC(=O)c1cccc(C([O])=O)c1 + [CH2]O	391.8

NC(=O)c1cccc(C(=O)OC[N+](=O)[O-])c1:

bond	radicals formed	enthalpy of homolysis (kJ/mol)
C-H	NC(=O)c1cc[c]c(C(=O)OC[N+](=O)[O-])c1 + hydrogen atom ([H])	477.4
C-H	NC(=O)c1c[c]cc(C(=O)OC[N+](=O)[O-])c1 + hydrogen atom ([H])	474.7
C-H	NC(=O)c1[c]c(C(=O)OC[N+](=O)[O-])ccc1 + hydrogen atom ([H])	469.5
C-H	NC(=O)c1[c]ccc(C(=O)OC[N+](=O)[O-])c1 + hydrogen atom ([H])	467.4
C-C	NC(=O)c1c[c]ccc1 + O=[C]OC[N+](=O)[O-]	465.7
N-H	[NH]C(=O)c1cccc(C(=O)OC[N+](=O)[O-])c1 + hydrogen atom ([H])	465.1
C-C	N[C]=O + O=C(OC[N+](=O)[O-])c1c[c]ccc1	422.2
C-H	NC(=O)c1cccc(C(=O)O[CH][N+](=O)[O-])c1 + hydrogen atom ([H])	418.5
C-O	NC(=O)c1cccc([C]=O)c1 + [O]C[N+](=O)[O-]	416.2
C-N	amino radical ([NH2]) + O=[C]c1cccc(C(=O)OC[N+](=O)[O-])c1	414.8
C-O	NC(=O)c1cccc(C([O])=O)c1 + [CH2][N+](=O)[O-]	367.2
C-N	[CH2]OC(=O)c1cccc(C(N)=O)c1 + O=[N+][O-]	245.1

NCCOC(=O)c1cccc(Br)c1:

bond	radicals formed	enthalpy of homolysis (kJ/mol)
C-H	NCCOC(=O)c1[c]c(Br)ccc1 + hydrogen atom ([H])	479.8
C-H	NCCOC(=O)c1[c]ccc(Br)c1 + hydrogen atom ([H])	478.5
C-H	NCCOC(=O)c1cc[c]c(Br)c1 + hydrogen atom ([H])	477.7
C-H	NCCOC(=O)c1c[c]cc(Br)c1 + hydrogen atom ([H])	473.3
C-C	NCCO[C]=O + Brc1c[c]ccc1	447.8
N-H	[NH]CCOC(=O)c1cccc(Br)c1 + hydrogen atom ([H])	421.7
C-O	NCC[O] + O=[C]c1cccc(Br)c1	421.7
C-H	NC[CH]OC(=O)c1cccc(Br)c1 + hydrogen atom ([H])	411.1
C-O	[CH2]CN + [O]C(=O)c1cccc(Br)c1	381.6
C-H	N[CH]COC(=O)c1cccc(Br)c1 + hydrogen atom ([H])	372.8
C-N	amino radical ([NH2]) + [CH2]COC(=O)c1cccc(Br)c1	364.7
C-C	[CH2]N + [CH2]OC(=O)c1cccc(Br)c1	347.2
C-Br	NCCOC(=O)c1c[c]ccc1 + bromine atom ([Br])	342.8

NCCOC(=O)c1cccc(C=O)c1:

bond	radicals formed	enthalpy of homolysis (kJ/mol)
C-H	NCCOC(=O)c1[c]c(C=O)ccc1 + hydrogen atom ([H])	478.3
C-H	NCCOC(=O)c1[c]ccc(C=O)c1 + hydrogen atom ([H])	475.4
C-H	NCCOC(=O)c1cc[c]c(C=O)c1 + hydrogen atom ([H])	475.0
C-H	NCCOC(=O)c1c[c]cc(C=O)c1 + hydrogen atom ([H])	473.4
C-C	NCCO[C]=O + O=Cc1c[c]ccc1	448.6
C-O	NCC[O] + O=[C]c1cccc(C=O)c1	422.2
N-H	[NH]CCOC(=O)c1cccc(C=O)c1 + hydrogen atom ([H])	421.3
C-C	NCCOC(=O)c1c[c]ccc1 + formyl radical ([CH]=O)	414.0
C-H	NC[CH]OC(=O)c1cccc(C=O)c1 + hydrogen atom ([H])	411.2
C-O	[CH2]CN + [O]C(=O)c1cccc(C=O)c1	381.7
C-H	NCCOC(=O)c1cccc([C]=O)c1 + hydrogen atom ([H])	381.1
C-H	N[CH]COC(=O)c1cccc(C=O)c1 + hydrogen atom ([H])	372.1
C-N	amino radical ([NH2]) + [CH2]COC(=O)c1cccc(C=O)c1	364.3
C-C	[CH2]N + [CH2]OC(=O)c1cccc(C=O)c1	346.9

NCCOC(=O)c1cccc(CO)c1:

bond	radicals formed	enthalpy of homolysis (kJ/mol)
C-H	NCCOC(=O)c1[c]c(CO)ccc1 + hydrogen atom ([H])	476.4
C-H	NCCOC(=O)c1[c]ccc(CO)c1 + hydrogen atom ([H])	475.3
C-H	NCCOC(=O)c1c[c]cc(CO)c1 + hydrogen atom ([H])	472.2
C-H	NCCOC(=O)c1cc[c]c(CO)c1 + hydrogen atom ([H])	472.0
C-C	NCCO[C]=O + OCc1c[c]ccc1	448.9
O-H	NCCOC(=O)c1cccc(C[O])c1 + hydrogen atom ([H])	440.3
N-H	[NH]CCOC(=O)c1cccc(CO)c1 + hydrogen atom ([H])	423.2
C-O	NCC[O] + O=[C]c1cccc(CO)c1	419.7
C-C	NCCOC(=O)c1c[c]ccc1 + [CH2]O	415.8
C-H	NC[CH]OC(=O)c1cccc(CO)c1 + hydrogen atom ([H])	410.1
C-O	[CH2]CN + [O]C(=O)c1cccc(CO)c1	378.5
C-H	N[CH]COC(=O)c1cccc(CO)c1 + hydrogen atom ([H])	373.6
C-N	amino radical ([NH2]) + [CH2]COC(=O)c1cccc(CO)c1	363.6
C-H	NCCOC(=O)c1cccc([CH]O)c1 + hydrogen atom ([H])	350.2
C-C	[CH2]N + [CH2]OC(=O)c1cccc(CO)c1	346.2
C-O	[CH2]c1cccc(C(=O)OCCN)c1 + hydroxyl radical ([OH])	341.5